## Bonds broken and formed, computed (isolated molecules, 298.15 K, bond dissociation enthalpies in kJ/mol, machine-learned potential, ±2 kJ/mol)

CCCC(O)CCO + Cl (hydrogen chloride) → OCCC(O)CCl + CC (ethane)
Broken: C-C in CCCC(O)CCO 373.0, Cl-H in Cl (hydrogen chloride) 431.1
Formed: C-Cl in OCCC(O)CCl 363.5, C-H in CC (ethane) 422.8
ΔH = 804.1 - 786.3 = 17.8 kJ/mol